# Computed bond dissociation enthalpies (gas phase, 298.15 K, some bonds left out, ±2 kJ/mol)

## CC(C)C(O)(C#N)Cc1ccc(C#N)cc1

bond: radicals formed; bond dissociation enthalpy (kJ/mol)
C-C: CC(C)C(O)(C#N)Cc1cc[c]cc1 + [C]#N; 558
C-H: CC(C)C(O)(C#N)Cc1c[c]c(C#N)cc1 + [H] (hydrogen atom); 480
C-C: CC(C)[C](O)Cc1ccc(C#N)cc1 + [C]#N; 477
C-H: CC(C)C(O)(C#N)Cc1[c]cc(C#N)cc1 + [H] (hydrogen atom); 475
O-H: CC(C)C([O])(C#N)Cc1ccc(C#N)cc1 + [H] (hydrogen atom); 454
C-C: [CH2]C(O)(C#N)C(C)C + N#Cc1cc[c]cc1; 441
C-H: [CH2]C(C)C(O)(C#N)Cc1ccc(C#N)cc1 + [H] (hydrogen atom); 428
C-H: C[C](C)C(O)(C#N)Cc1ccc(C#N)cc1 + [H] (hydrogen atom); 413
C-H: CC(C)C(O)(C#N)[CH]c1ccc(C#N)cc1 + [H] (hydrogen atom); 386
C-C: [CH3] (methyl radical) + C[CH]C(O)(C#N)Cc1ccc(C#N)cc1; 376
C-O: CC(C)[C](C#N)Cc1ccc(C#N)cc1 + [OH] (hydroxyl radical); 361
C-C: C[CH]C (isopropyl radical) + N#C[C](O)Cc1ccc(C#N)cc1; 327
C-C: CC(C)[C](O)C#N + [CH2]c1ccc(C#N)cc1; 273

## O=CCNC(=O)OCC1CC1

N-H: O=CC[N]C(=O)OCC1CC1 + [H] (hydrogen atom); 463
C-H: O=CCNC(=O)OCC1[CH]C1 + [H] (hydrogen atom); 456
C-H: O=CCNC(=O)OC[C]1CC1 + [H] (hydrogen atom); 449
C-N: [NH]CC=O + O=[C]OCC1CC1; 426
C-O: O=[C]NCC=O + [O]CC1CC1; 417
C-C: [CH2]OC(=O)NCC=O + [CH]1CC1; 414
C-H: O=CCNC(=O)O[CH]C1CC1 + [H] (hydrogen atom); 409
C-H: O=[C]CNC(=O)OCC1CC1 + [H] (hydrogen atom); 379
C-N: [CH2]C=O + [NH]C(=O)OCC1CC1; 375
C-O: [O]C(=O)NCC=O + [CH2]C1CC1; 367
C-H: O=C[CH]NC(=O)OCC1CC1 + [H] (hydrogen atom); 331
C-C: [CH]=O (formyl radical) + [CH2]NC(=O)OCC1CC1; 325

## CC(C)C1CCCC(C=O)N1

C-H: [CH2]C(C)C1CCCC(C=O)N1 + [H] (hydrogen atom); 423
C-H: CC(C)C1CC[CH]C(C=O)N1 + [H] (hydrogen atom); 421
C-H: CC(C)C1[CH]CCC(C=O)N1 + [H] (hydrogen atom); 420
C-H: CC(C)C1C[CH]CC(C=O)N1 + [H] (hydrogen atom); 415
C-H: C[C](C)C1CCCC(C=O)N1 + [H] (hydrogen atom); 406
N-H: CC(C)C1CCCC(C=O)[N]1 + [H] (hydrogen atom); 396
C-H: CC(C)[C]1CCCC(C=O)N1 + [H] (hydrogen atom); 381
C-H: CC(C)C1CCCC([C]=O)N1 + [H] (hydrogen atom); 371
C-C: [CH3] (methyl radical) + C[CH]C1CCCC(C=O)N1; 367
C-C: C[CH]C (isopropyl radical) + O=CC1CCC[CH]N1; 343
C-C: CC(C)C1CCC[CH]N1 + [CH]=O (formyl radical); 320

## COC(=S)C[N+](=O)[O-]

C-H: [CH2]OC(=S)C[N+](=O)[O-] + [H] (hydrogen atom); 417
C-O: C[O] (methoxy radical) + O=[N+]([O-])C[C]=S; 400
C-H: COC(=S)[CH][N+](=O)[O-] + [H] (hydrogen atom); 386
C-C: CO[C]=S + [CH2][N+](=O)[O-]; 356
C-O: [CH3] (methyl radical) + [O]C(=S)C[N+](=O)[O-]; 274
C-N: [CH2]C(=S)OC + O=[N+][O-]; 191

## COCC#CCCl

C-C: [CH2]OC + [C]#CCCl; 503
C-C: [C]#CCOC + [CH2]Cl; 502
C-H: [CH2]OCC#CCCl + [H] (hydrogen atom); 406
C-H: COCC#C[CH]Cl + [H] (hydrogen atom); 364
C-O: [CH3] (methyl radical) + [O]CC#CCCl; 356
C-H: CO[CH]C#CCCl + [H] (hydrogen atom); 347
C-O: C[O] (methoxy radical) + [CH2]C#CCCl; 301
C-Cl: [CH2]C#CCOC + [Cl] (chlorine atom); 293

## CC(C)c1cc(F)n[nH]1

C-F: CC(C)c1c[c]n[nH]1 + [F] (fluorine atom); 542
C-H: CC(C)c1[c]c(F)n[nH]1 + [H] (hydrogen atom); 510
C-C: C[CH]C (isopropyl radical) + Fc1c[c][nH]n1; 456
N-H: CC(C)C1=CC(F)=N[N]1 + [H] (hydrogen atom); 429
C-H: [CH2]C(C)c1cc(F)n[nH]1 + [H] (hydrogen atom); 428
C-H: C[C](C)c1cc(F)n[nH]1 + [H] (hydrogen atom); 358
C-C: [CH3] (methyl radical) + C[CH]c1cc(F)n[nH]1; 321

## NC(C(=O)NCCl)c1ccccc1

C-H: NC(C(=O)NCCl)c1[c]cccc1 + [H] (hydrogen atom); 475
C-H: NC(C(=O)NCCl)c1cc[c]cc1 + [H] (hydrogen atom); 473
C-H: NC(C(=O)NCCl)c1c[c]ccc1 + [H] (hydrogen atom); 472
N-H: NC(C(=O)[N]CCl)c1ccccc1 + [H] (hydrogen atom); 468
N-H: [NH]C(C(=O)NCCl)c1ccccc1 + [H] (hydrogen atom); 425
C-N: NC([C]=O)c1ccccc1 + [NH]CCl; 415
C-N: [NH]C(=O)C(N)c1ccccc1 + [CH2]Cl; 405
C-H: NC(C(=O)N[CH]Cl)c1ccccc1 + [H] (hydrogen atom); 396
C-C: N[CH]C(=O)NCCl + [c]1ccccc1 (phenyl radical); 360
C-Cl: [CH2]NC(=O)C(N)c1ccccc1 + [Cl] (chlorine atom); 327
C-H: N[C](C(=O)NCCl)c1ccccc1 + [H] (hydrogen atom); 319
C-N: [NH2] (amino radical) + O=C([CH]c1ccccc1)NCCl; 315
C-C: N[CH]c1ccccc1 + O=[C]NCCl; 302

## N#CCC(=O)c1cccc(C(=O)O)c1

C-H: N#CCC(=O)c1cc[c]c(C(=O)O)c1 + [H] (hydrogen atom); 478
C-H: N#CCC(=O)c1c[c]cc(C(=O)O)c1 + [H] (hydrogen atom); 475
C-H: N#CCC(=O)c1[c]c(C(=O)O)ccc1 + [H] (hydrogen atom); 473
C-H: N#CCC(=O)c1[c]ccc(C(=O)O)c1 + [H] (hydrogen atom); 470
C-C: [C]#N + [CH2]C(=O)c1cccc(C(=O)O)c1; 467
O-H: N#CCC(=O)c1cccc(C([O])=O)c1 + [H] (hydrogen atom); 462
C-O: N#CCC(=O)c1cccc([C]=O)c1 + [OH] (hydroxyl radical); 461
C-C: N#CCC(=O)c1c[c]ccc1 + O=[C]O; 445
C-C: N#CC[C]=O + O=C(O)c1c[c]ccc1; 416
C-H: N#C[CH]C(=O)c1cccc(C(=O)O)c1 + [H] (hydrogen atom); 377
C-C: [CH2]C#N + O=[C]c1cccc(C(=O)O)c1; 312